## Computed geometry (gas phase, Å, at the energy minimum)

53
C17H31BrN2OS
O 1.6067 1.6668 -3.5961
H 0.2901 3.0131 -0.8193
C -0.6723 0.2688 -0.7343
H -2.4104 -1.1912 1.9943
C 2.9791 0.3001 -0.8134
C -2.4168 -0.7837 0.9782
H -1.0273 -1.4346 -1.9610
H 2.7831 -0.5534 -1.4653
H 1.3758 -0.1047 0.5015
C 1.6790 0.7275 -0.1328
C 1.4553 2.6534 -2.5963
C -1.1353 -2.9981 0.7451
C -4.3321 0.7346 1.6423
C 4.0279 -0.0658 0.2336
H -4.5193 -2.4423 0.2907
H 2.3030 2.7785 0.2123
H -1.7973 -3.8425 0.9297
H 0.8337 -3.8631 0.3218
H 2.4033 2.8293 -2.0796
C 2.9737 1.5515 1.8403
H 4.9575 -0.3638 -0.2536
H -4.6900 -1.9560 1.9844
C 1.9333 1.9238 0.7864
H 1.0046 2.2332 1.2695
C 0.3660 2.2617 -1.6128
H 3.1562 2.4002 2.5012
H -5.8235 -1.3538 0.7663
H -3.7486 1.6311 1.4534
C -0.7517 -1.2530 -0.9135
H -4.1885 0.4388 2.6846
H 3.3642 1.1004 -1.4496
C -3.8885 -0.4055 0.7459
H 1.4506 0.8297 -3.1424
S -1.2380 0.5918 1.0039
H -5.3869 0.9508 1.4856
C 4.2755 1.0952 1.1905
H -2.6499 -2.2362 -0.6017
C 0.0287 -3.3226 -0.1732
H 5.0003 0.8095 1.9542
N 0.5685 0.9035 -1.0999
Br -4.1469 0.1922 -1.1246
H 1.1728 3.5831 -3.0899
C -4.7844 -1.6186 0.9497
H 2.5765 0.7430 2.4610
N 0.4622 -1.9812 -0.5502
C -1.8432 -1.8439 0.0153
H -0.5796 2.2599 -2.1539
H -0.3182 -3.9184 -1.0294
H -0.7417 -2.6433 1.6986
H 4.7112 1.9316 0.6351
H 3.6720 -0.9301 0.8027
H -1.4445 0.6901 -1.3715
H 1.1242 -1.9877 -1.3142
SMILES: CC(C)(Br)[C@@H]1S[C@@H](N(CCO)C2CCCCC2)[C@H]2NCC[C@H]21